**Calculated enthalpies of isomers (gas phase, 298.15 K, machine-learned potential, ±0.3 kcal/mol)**

C6H13PSi:

isomer	ΔH relative to the lowest isomer listed (kcal/mol)
CP(C)CC=C=C[SiH3]	6.1
CC#CC[SiH2]P(C)C	0.0

C4H9NO2S:

isomer	ΔH relative to the lowest isomer listed (kcal/mol)
C[N@@]1C[C@@H]1S(C)(=O)=O	52.4
CC/N=C/S(C)(=O)=O	36.9
C=CCS(=O)(=O)NC	32.8
NS(=O)(=O)CC1CC1	31.8
COCC(=O)SCN	25.9
COCNC(=O)CS	14.8
CC(=O)NCSCO	4.6
CSC[C@@H](N)C(=O)O	0.0

C4H7NOS:

isomer	ΔH relative to the lowest isomer listed (kcal/mol)
S[C@@H]1N[C@H]1[C@@H]1CO1	50.9
CSC1=NOCC1	35.5
O=C[C@@H]1NCCS1	7.2
C[C@@H]1C(=O)N[C@H]1S	0.0

C8H15BO3:

isomer	ΔH relative to the lowest isomer listed (kcal/mol)
COB(O)[C@@H]1CCC[C@@H](C=O)C1	0.5
COB(O)[C@@H]1CCC[C@H](C=O)C1	0.0